Computed deprotonation enthalpy by substituent (isolated molecules, 298.15 K, ±0.4 kcal/mol):

substituent: molecule, product, deprotonation enthalpy (kcal/mol)
methylsulfonyl: CS(=O)(=O)C(Cl)Cl, CS(=O)(=O)[C-](Cl)Cl, 347.6
cyano: N#CC(Cl)Cl, N#C[C-](Cl)Cl, 348.0
carboxy: O=C(O)C(Cl)Cl, O=C(O)[C-](Cl)Cl, 351.4
methylsulfinyl: CS(=O)C(Cl)Cl, CS(=O)[C-](Cl)Cl, 354.7
methoxycarbonyl: COC(=O)C(Cl)Cl, COC(=O)[C-](Cl)Cl, 355.1